Conformers, calculated (isolated molecules, atoms numbered as in the SMILES, hydrogens last, from a machine-learned potential, ±0.1 kcal/mol)

CN(C)c1cc(O)c(N[C@@H]2C[C@@H]3C[C@H]4CNCS[C@]43CO2)cc1F

| conformer | shape | energy above the lowest (kcal/mol) |
| --- | --- | --- |
| 1 | C1-N2-C4-C5 -9°; C5-C6-O7-H32 178°; C6-C8-N9-C10 -113°; C8-N9-C10-C11 53° | 0.00 |
| 2 | C1-N2-C4-C5 115°; C5-C6-O7-H32 2°; C6-C8-N9-C10 157°; C8-N9-C10-C11 -160°; N9 on C10 axial; C13 on C12 axial; S18 on C19 axial; C14 on C19 axial; C13 on C14 axial; C20 on C19 equatorial; C12 on C19 axial | 0.86 |
| 3 | C1-N2-C4-C5 123°; C5-C6-O7-H32 -176°; C6-C8-N9-C10 111°; C8-N9-C10-C11 -71° | 1.14 |
| 4 | C1-N2-C4-C5 9°; C5-C6-O7-H32 153°; C6-C8-N9-C10 79°; C8-N9-C10-C11 62°; hydrogen bond O7-H···O21 1.83 Å | 2.14 |
| 5 | C1-N2-C4-C5 116°; C5-C6-O7-H32 -175°; C6-C8-N9-C10 105°; C8-N9-C10-C11 -172° | 2.79 |

CN(C)c1cc(O)c(N[C@@H]2C[C@H]3C[C@@H]4CNCS[C@@]34CO2)cc1F

| conformer | shape | energy above the lowest (kcal/mol) |
| --- | --- | --- |
| 1 | C1-N2-C4-C5 8°; C5-C6-O7-H32 158°; C6-C8-N9-C10 73°; C8-N9-C10-C11 52°; hydrogen bond O7-H···O21 1.72 Å | 0.00 |
| 2 | C1-N2-C4-C5 -8°; C5-C6-O7-H32 156°; C6-C8-N9-C10 75°; C8-N9-C10-C11 54°; hydrogen bond O7-H···O21 1.73 Å | 1.10 |
| 3 | C1-N2-C4-C5 9°; C5-C6-O7-H32 -175°; C6-C8-N9-C10 102°; C8-N9-C10-C11 -169° | 1.46 |
| 4 | C1-N2-C4-C5 122°; C5-C6-O7-H32 -176°; C6-C8-N9-C10 108°; C8-N9-C10-C11 -169° | 1.46 |
| 5 | C1-N2-C4-C5 112°; C5-C6-O7-H32 154°; C6-C8-N9-C10 77°; C8-N9-C10-C11 55°; hydrogen bond O7-H···O21 1.74 Å | 2.72 |

CN(C)c1cc(OCC(=O)Nc2cnn[nH]2)nnn1

| conformer | shape | energy above the lowest (kcal/mol) |
| --- | --- | --- |
| 1 | C1-N2-C4-C5 -171°; C5-C6-O7-C8 168°; C6-O7-C8-C9 91°; O7-C8-C9-O10 109°; C8-C9-N11-C12 178°; hydrogen bond N11-H···N17 1.96 Å; hydrogen bond N16-H···O10 2.11 Å | 0.00 |
| 2 | C1-N2-C4-C5 -170°; C5-C6-O7-C8 179°; C6-O7-C8-C9 -179°; O7-C8-C9-O10 180°; C8-C9-N11-C12 -180°; hydrogen bond N16-H···O10 2.10 Å | 1.63 |
| 3 | C1-N2-C4-C5 -169°; C5-C6-O7-C8 174°; C6-O7-C8-C9 83°; O7-C8-C9-O10 -170°; C8-C9-N11-C12 179°; hydrogen bond N16-H···O10 2.10 Å | 1.95 |